Calculated enthalpies of isomers (gas phase, 298.15 K, machine-learned potential, ±1.3 kJ/mol):

C12H19NO4S:

isomer	enthalpy above the lowest of these (kJ/mol)
C=COC[C@@]1(C(N)=O)SO[C@H]2CCCOCC[C@@H]21	0.0
C=COC[C@@]1(C(N)=O)SO[C@H]2CCCOCC[C@H]21	5.6
C=COC[C@@]1(C(N)=O)SO[C@@H]2CCCOCC[C@H]21	7.2
C=COC[C@@]1(C(N)=O)SO[C@@H]2CCCOCC[C@@H]21	5.7

C19H30N4O:

isomer	enthalpy above the lowest of these (kJ/mol)
O=C(C[C@@H](CC1CCCCC1)c1nccnn1)[C@H]1CCCNCC1	0.0
O=C(C[C@@H](CC1CCCCC1)c1nccnn1)[C@@H]1CCCNCC1	2.2